## Computed bonds broken and formed (gas phase, 298.15 K, bond dissociation enthalpies in kcal/mol, ±0.5 kcal/mol)

COCC=CC(O)[SiH3] + BrBr → OC([SiH3])C=CBr + COCBr; broken C-C in COCC=CC(O)[SiH3] 98.1, Br-Br in BrBr 46.0; formed C-Br in OC([SiH3])C=CBr 81.0, C-Br in COCBr 69.3; ΔH 144.1 - 150.3 = -6.2 kcal/mol